Enthalpies of isomers (computed, gas phase, 298.15 K)

**C12H18Si (±1 kJ/mol)**

isomer: ΔH relative to the lowest isomer listed (kJ/mol)
C[Si](C)(C)[C@H]1C[C@H]1c1ccccc1: 3.7
C[Si](C)(C)[C@H]1C[C@@H]1c1ccccc1: 0.0

**C13H16N4O5S (±1.4 kJ/mol)**

CS/C(=N\O)c1cc(O[C@H]2CCNC2)c(C(N)=O)cc1[N+](=O)[O-]: 4.2
CS/C(=N/O)c1cc(O[C@H]2CCNC2)c(C(N)=O)cc1[N+](=O)[O-]: 0.0

**C6H11NO2S (±0.8 kJ/mol)**

CS[C@H](O)/C=C/NC(C)=O: 14.6
CS[C@H](O)/C=C\NC(C)=O: 0.0

**C17H28N4O (±1.3 kJ/mol)**

O/N=C/[C@@H]1CC[C@@H](C#CN2CCCC[C@H]3NCNC[C@@H]32)CC1: 18.9
O/N=C\[C@@H]1CC[C@H](C#CN2CCCC[C@H]3NCNC[C@H]32)CC1: 14.5
O/N=C/[C@@H]1CC[C@@H](C#CN2CCCC[C@H]3NCNC[C@H]32)CC1: 0.0

**C2H6N2O2 (±0.7 kJ/mol)**

NC/C(O)=N\O: 17.3
NC/C(O)=N/O: 0.0

**C12H22N2O2 (±3 kJ/mol)**

O=[N+]([O-])[C@H]1CCC[C@H]2NCCCC[C@@H]2CC1: 358.8
CCN1C[C@H](/C=N/O)[C@@H]2CCCCO[C@@H]2C1: 293.0
CC[C@]1(/C=N/O)CCCO[C@H]2CCCN[C@@H]21: 281.5
CO[C@H]1C[C@H](N)[C@H]2C[C@@H](/C=N\O)CCC[C@@H]21: 271.8
C=C[C@H]1CCO[C@H]2NCCC[C@H](NC)[C@H]2O1: 269.3
C[C@H]1CC[C@H]2C[C@@H](O)NCC[C@H]2[C@@H]1/C=N/O: 217.1
CN(C)[C@H]1[C@@H]2CNCC[C@H]2[C@H]2OCOC[C@H]21: 205.3
O=C(CN1CCC[C@H](CO)C1)[C@H]1CCCN1: 149.6
O=C(C[C@H]1CCCN1CO)[C@H]1CCCNC1: 136.5
CC(C)[C@]1(C(N)=O)CCN[C@H]2C[C@@H](O)C[C@H]21: 33.1
C[C@H]1CNCC[C@@H]1OC(=O)N1CCCCC1: 21.8
CC(=O)[C@H]1CCC[C@H](C(C)(C)CC(N)=O)N1: 0.0